Conformers of Cc1ccc([P@@H]CCc2ccccc2)cc1, computed (isolated molecules, atoms numbered as in the SMILES, hydrogens last, from a machine-learned potential, ±0.1 kcal/mol)

conformer: shape, ΔE (kcal/mol)
- 1: C4-C5-P6-C7 120°; C5-P6-C7-C8 -90°; P6-C7-C8-C9 60°; C7-C8-C9-C10 63°, 0.00
- 2: C4-C5-P6-C7 69°; C5-P6-C7-C8 50°; P6-C7-C8-C9 65°; C7-C8-C9-C10 62°, 0.11
- 3: C4-C5-P6-C7 70°; C5-P6-C7-C8 49°; P6-C7-C8-C9 61°; C7-C8-C9-C10 -118°, 0.11
- 4: C4-C5-P6-C7 80°; C5-P6-C7-C8 52°; P6-C7-C8-C9 -177°; C7-C8-C9-C10 90°, 0.45